**Conformers of O/N=C\OCCc1ccncn1, calculated (gas phase, atoms numbered as in the SMILES, hydrogens last, ±0.004 eV)**

| conformer | shape | relative energy (eV) |
| --- | --- | --- |
| 1 | H13-O1-N2-C3 -179°; N2-C3-O4-C5 -169°; C3-O4-C5-C6 96°; O4-C5-C6-C7 -64°; C5-C6-C7-C8 112° | 0.000 |
| 2 | H13-O1-N2-C3 -179°; N2-C3-O4-C5 -166°; C3-O4-C5-C6 97°; O4-C5-C6-C7 -64°; C5-C6-C7-C8 104° | 0.000 |